Electron affinities of radicals (computed, isolated molecules, 298.15 K, ±1.9 kJ/mol)

{"radical": "COCC([O])COC", "anion": "COCC([O-])COC", "electron_affinity_kj_per_mol": 207.7}